Conformers (calculated, gas phase, atoms numbered as in the SMILES, hydrogens last, from a machine-learned potential, ±0.004 eV):

CO[C@@](O)(CC#N)C1CC1:

conformer,shape,relative energy (eV)
1,C1-O2-C3-O4 62°; O2-C3-O4-H14 59°; O2-C3-C5-C6 -66°; O2-C3-C8-C9 166°,0.000
2,C1-O2-C3-O4 -62°; O2-C3-O4-H14 -71°; O2-C3-C5-C6 52°; O2-C3-C8-C9 36°,0.015
3,C1-O2-C3-O4 -57°; O2-C3-O4-H14 -77°; O2-C3-C5-C6 171°; O2-C3-C8-C9 38°,0.047
4,C1-O2-C3-O4 -58°; O2-C3-O4-H14 -69°; O2-C3-C5-C6 -76°; O2-C3-C8-C9 35°,0.097
5,C1-O2-C3-O4 65°; O2-C3-O4-H14 56°; O2-C3-C5-C6 -60°; O2-C3-C8-C9 -57°,0.125

COC(=O)[C@@H]1COC[C@@H]1Br:

conformer,shape,relative energy (eV)
1,C1-O2-C3-O4 3°; O2-C3-C5-C6 173°,0.000
2,C1-O2-C3-O4 4°; O2-C3-C5-C6 -144°,0.008
3,C1-O2-C3-O4 -2°; O2-C3-C5-C6 -7°,0.032
4,C1-O2-C3-O4 -4°; O2-C3-C5-C6 50°,0.047

O=C(O)c1ccc2ccc(O)nc2c1:

conformer,shape,relative energy (eV)
1,O1-C2-O3-H15 0°; O1-C2-C4-C5 1°; C9-C10-O11-H20 -180°,0.000
2,O1-C2-O3-H15 0°; O1-C2-C4-C5 -180°; C9-C10-O11-H20 -180°,0.016
3,O1-C2-O3-H15 0°; O1-C2-C4-C5 0°; C9-C10-O11-H20 -1°,0.238
4,O1-C2-O3-H15 -173°; O1-C2-C4-C5 18°; C9-C10-O11-H20 -180°,0.241
5,O1-C2-O3-H15 0°; O1-C2-C4-C5 -180°; C9-C10-O11-H20 1°,0.261

COc1ccc([C@@H]2N[C@H]2CCl)cc1:

conformer,shape,relative energy (eV)
1,C1-O2-C3-C4 0°; C5-C6-C7-N8 125°; N8-C9-C10-Cl11 156°,0.000
2,C1-O2-C3-C4 179°; C5-C6-C7-N8 125°; N8-C9-C10-Cl11 155°,0.004
3,C1-O2-C3-C4 1°; C5-C6-C7-N8 118°; N8-C9-C10-Cl11 -84°,0.037
4,C1-O2-C3-C4 -180°; C5-C6-C7-N8 120°; N8-C9-C10-Cl11 -85°,0.039

CN(C)/C=C/[C@@]12CN[C@@]1(Br)N[C@H](S(=O)(=O)Nc1ccnnn1)C2:

conformer,shape,relative energy (eV)
1,C1-N2-C4-C5 146°; C4-C5-C6-C7 129°; N11-C12-S13-O14 -174°; C12-S13-N16-C17 60°; S13-N16-C17-C18 25°,0.000
2,C1-N2-C4-C5 -8°; C4-C5-C6-C7 129°; N11-C12-S13-O14 -73°; C12-S13-N16-C17 60°; S13-N16-C17-C18 27°,0.037
3,C1-N2-C4-C5 148°; C4-C5-C6-C7 139°; N11-C12-S13-O14 -175°; C12-S13-N16-C17 -86°; S13-N16-C17-C18 -11°,0.073

CN(C)/C=C/[C@@]12CN[C@]1(Br)N[C@H](S(=O)(=O)Nc1ccnnn1)C2:

conformer,shape,relative energy (eV)
1,C1-N2-C4-C5 -149°; C4-C5-C6-C7 143°; N11-C12-S13-O14 54°; C12-S13-N16-C17 72°; S13-N16-C17-C18 19°,0.000
2,C1-N2-C4-C5 6°; C4-C5-C6-C7 152°; N11-C12-S13-O14 -147°; C12-S13-N16-C17 77°; S13-N16-C17-C18 40°,0.003
3,C1-N2-C4-C5 -8°; C4-C5-C6-C7 -20°; N11-C12-S13-O14 -170°; C12-S13-N16-C17 69°; S13-N16-C17-C18 45°,0.050
4,C1-N2-C4-C5 -7°; C4-C5-C6-C7 14°; N11-C12-S13-O14 -53°; C12-S13-N16-C17 69°; S13-N16-C17-C18 45°,0.098
5,C1-N2-C4-C5 -8°; C4-C5-C6-C7 122°; N11-C12-S13-O14 55°; C12-S13-N16-C17 72°; S13-N16-C17-C18 28°,0.171